## Enthalpies of homolysis (computed, isolated molecules, 298.15 K, from a machine-learned potential, ±2 kJ/mol)

### CN(C)c1cccc(S(=O)(=O)NC[N+](=O)[O-])c1

bond	radicals formed	enthalpy of homolysis (kJ/mol)
C-H	CN(C)c1cc[c]c(S(=O)(=O)NC[N+](=O)[O-])c1 + [H]	485
C-H	CN(C)c1[c]c(S(=O)(=O)NC[N+](=O)[O-])ccc1 + [H]	473
C-H	CN(C)c1c[c]cc(S(=O)(=O)NC[N+](=O)[O-])c1 + [H]	472
C-H	CN(C)c1[c]ccc(S(=O)(=O)NC[N+](=O)[O-])c1 + [H]	468
N-H	CN(C)c1cccc(S(=O)(=O)[N]C[N+](=O)[O-])c1 + [H]	461
C-N	C[N]C + O=[N+]([O-])CNS(=O)(=O)c1c[c]ccc1	409
C-N	CN(C)c1cccc(S([NH])(=O)=O)c1 + [CH2][N+](=O)[O-]	383
C-H	[CH2]N(C)c1cccc(S(=O)(=O)NC[N+](=O)[O-])c1 + [H]	379
C-H	CN(C)c1cccc(S(=O)(=O)N[CH][N+](=O)[O-])c1 + [H]	378
C-S	CN(C)c1c[c]ccc1 + O=[N+]([O-])CN[S](=O)=O	373
N-S	CN(C)c1cccc([S](=O)=O)c1 + [NH]C[N+](=O)[O-]	312
C-N	[CH3] + C[N]c1cccc(S(=O)(=O)NC[N+](=O)[O-])c1	303
C-N	[CH2]NS(=O)(=O)c1cccc(N(C)C)c1 + O=[N+][O-]	244

### CNS(=O)(=O)c1cccc(-c2ccccc2)c1

bond	radicals formed	enthalpy of homolysis (kJ/mol)
C-C	CNS(=O)(=O)c1c[c]ccc1 + [c]1ccccc1	497
C-H	CNS(=O)(=O)c1[c]ccc(-c2ccccc2)c1 + [H]	480
C-H	CNS(=O)(=O)c1[c]c(-c2ccccc2)ccc1 + [H]	477
C-H	CNS(=O)(=O)c1cccc(-c2cc[c]cc2)c1 + [H]	473
C-H	CNS(=O)(=O)c1c[c]cc(-c2ccccc2)c1 + [H]	473
C-H	CNS(=O)(=O)c1cccc(-c2[c]cccc2)c1 + [H]	472
C-H	CNS(=O)(=O)c1cc[c]c(-c2ccccc2)c1 + [H]	472
C-H	CNS(=O)(=O)c1cccc(-c2c[c]ccc2)c1 + [H]	472
N-H	C[N]S(=O)(=O)c1cccc(-c2ccccc2)c1 + [H]	422
C-H	[CH2]NS(=O)(=O)c1cccc(-c2ccccc2)c1 + [H]	401
C-N	[CH3] + [NH]S(=O)(=O)c1cccc(-c2ccccc2)c1	371
C-S	CN[S](=O)=O + [c]1cccc(-c2ccccc2)c1	357
N-S	C[NH] + O=[S](=O)c1cccc(-c2ccccc2)c1	311

### CNS(=O)(=O)c1cccc(Br)c1

bond	radicals formed	enthalpy of homolysis (kJ/mol)
C-H	CNS(=O)(=O)c1[c]c(Br)ccc1 + [H]	483
C-H	CNS(=O)(=O)c1[c]ccc(Br)c1 + [H]	481
C-H	CNS(=O)(=O)c1cc[c]c(Br)c1 + [H]	479
C-H	CNS(=O)(=O)c1c[c]cc(Br)c1 + [H]	474
N-H	C[N]S(=O)(=O)c1cccc(Br)c1 + [H]	423
C-H	[CH2]NS(=O)(=O)c1cccc(Br)c1 + [H]	401
C-N	[CH3] + [NH]S(=O)(=O)c1cccc(Br)c1	372
C-S	CN[S](=O)=O + Brc1c[c]ccc1	352
C-Br	CNS(=O)(=O)c1c[c]ccc1 + [Br]	341
N-S	C[NH] + O=[S](=O)c1cccc(Br)c1	313

### CNS(=O)(=O)c1cccc(C#N)c1

bond	radicals formed	enthalpy of homolysis (kJ/mol)
C-C	CNS(=O)(=O)c1c[c]ccc1 + [C]#N	551
C-H	CNS(=O)(=O)c1[c]c(C#N)ccc1 + [H]	482
C-H	CNS(=O)(=O)c1cc[c]c(C#N)c1 + [H]	481
C-H	CNS(=O)(=O)c1[c]ccc(C#N)c1 + [H]	478
C-H	CNS(=O)(=O)c1c[c]cc(C#N)c1 + [H]	474
N-H	C[N]S(=O)(=O)c1cccc(C#N)c1 + [H]	420
C-H	[CH2]NS(=O)(=O)c1cccc(C#N)c1 + [H]	399
C-N	[CH3] + N#Cc1cccc(S([NH])(=O)=O)c1	370
C-S	CN[S](=O)=O + N#Cc1c[c]ccc1	348
N-S	C[NH] + N#Cc1cccc([S](=O)=O)c1	313

### CNS(=O)(=O)c1cccc(C(=O)O)c1

bond	radicals formed	enthalpy of homolysis (kJ/mol)
C-H	CNS(=O)(=O)c1[c]c(C(=O)O)ccc1 + [H]	482
C-H	CNS(=O)(=O)c1[c]ccc(C(=O)O)c1 + [H]	479
C-H	CNS(=O)(=O)c1cc[c]c(C(=O)O)c1 + [H]	479
C-H	CNS(=O)(=O)c1c[c]cc(C(=O)O)c1 + [H]	475
O-H	CNS(=O)(=O)c1cccc(C([O])=O)c1 + [H]	462
C-O	CNS(=O)(=O)c1cccc([C]=O)c1 + [OH]	461
C-C	CNS(=O)(=O)c1c[c]ccc1 + O=[C]O	445
N-H	C[N]S(=O)(=O)c1cccc(C(=O)O)c1 + [H]	422
C-H	[CH2]NS(=O)(=O)c1cccc(C(=O)O)c1 + [H]	401
C-N	[CH3] + [NH]S(=O)(=O)c1cccc(C(=O)O)c1	372
C-S	CN[S](=O)=O + O=C(O)c1c[c]ccc1	353
N-S	C[NH] + O=C(O)c1cccc([S](=O)=O)c1	313

### CNS(=O)(=O)c1cccc(C(=O)OC)c1

bond	radicals formed	enthalpy of homolysis (kJ/mol)
C-H	CNS(=O)(=O)c1[c]c(C(=O)OC)ccc1 + [H]	482
C-H	CNS(=O)(=O)c1[c]ccc(C(=O)OC)c1 + [H]	479
C-H	CNS(=O)(=O)c1cc[c]c(C(=O)OC)c1 + [H]	479
C-H	CNS(=O)(=O)c1c[c]cc(C(=O)OC)c1 + [H]	475
C-C	CNS(=O)(=O)c1c[c]ccc1 + CO[C]=O	450
C-O	CNS(=O)(=O)c1cccc([C]=O)c1 + C[O]	425
N-H	C[N]S(=O)(=O)c1cccc(C(=O)OC)c1 + [H]	422
C-H	[CH2]OC(=O)c1cccc(S(=O)(=O)NC)c1 + [H]	416
C-H	[CH2]NS(=O)(=O)c1cccc(C(=O)OC)c1 + [H]	401
C-O	CNS(=O)(=O)c1cccc(C([O])=O)c1 + [CH3]	372
C-N	[CH3] + COC(=O)c1cccc(S([NH])(=O)=O)c1	371
C-S	CN[S](=O)=O + COC(=O)c1c[c]ccc1	354
N-S	C[NH] + COC(=O)c1cccc([S](=O)=O)c1	312

### CNS(=O)(=O)c1cccc(C(C)(C)C)c1

bond	radicals formed	enthalpy of homolysis (kJ/mol)
C-H	CNS(=O)(=O)c1[c]ccc(C(C)(C)C)c1 + [H]	479
C-H	CNS(=O)(=O)c1[c]c(C(C)(C)C)ccc1 + [H]	472
C-H	CNS(=O)(=O)c1c[c]cc(C(C)(C)C)c1 + [H]	472
C-H	CNS(=O)(=O)c1cc[c]c(C(C)(C)C)c1 + [H]	467
C-H	[CH2]C(C)(C)c1cccc(S(=O)(=O)NC)c1 + [H]	429
N-H	C[N]S(=O)(=O)c1cccc(C(C)(C)C)c1 + [H]	422
C-C	CNS(=O)(=O)c1c[c]ccc1 + C[C](C)C	417
C-H	[CH2]NS(=O)(=O)c1cccc(C(C)(C)C)c1 + [H]	401
C-N	[CH3] + CC(C)(C)c1cccc(S([NH])(=O)=O)c1	371
C-S	CN[S](=O)=O + CC(C)(C)c1c[c]ccc1	358
C-C	CNS(=O)(=O)c1cccc([C](C)C)c1 + [CH3]	318
N-S	C[NH] + CC(C)(C)c1cccc([S](=O)=O)c1	311

### CNS(=O)(=O)c1cccc(C(C)=O)c1

bond	radicals formed	enthalpy of homolysis (kJ/mol)
C-H	CNS(=O)(=O)c1[c]ccc(C(C)=O)c1 + [H]	478
C-H	CNS(=O)(=O)c1[c]c(C(C)=O)ccc1 + [H]	474
C-H	CNS(=O)(=O)c1c[c]cc(C(C)=O)c1 + [H]	474
C-H	CNS(=O)(=O)c1cc[c]c(C(C)=O)c1 + [H]	472
N-H	C[N]S(=O)(=O)c1cccc(C(C)=O)c1 + [H]	422
C-C	CNS(=O)(=O)c1c[c]ccc1 + C[C]=O	410
C-H	[CH2]C(=O)c1cccc(S(=O)(=O)NC)c1 + [H]	404
C-H	[CH2]NS(=O)(=O)c1cccc(C(C)=O)c1 + [H]	401
C-N	[CH3] + CC(=O)c1cccc(S([NH])(=O)=O)c1	371
C-C	CNS(=O)(=O)c1cccc([C]=O)c1 + [CH3]	360
C-S	CN[S](=O)=O + CC(=O)c1c[c]ccc1	355
N-S	C[NH] + CC(=O)c1cccc([S](=O)=O)c1	312